Calculated enthalpies of isomers (isolated molecules, 298.15 K)

C8H13NO (±0.5 kcal/mol):

isomer: relative enthalpy (kcal/mol)
CC#CC[C@@H](N)CC(C)=O: 0.0
C#CCC[C@@H](N)CC(C)=O: 5.2
C=C(C)C/C(=N\O)C(=C)C: 20.3
CC#CC/C(=N\O)C(C)C: 34.3
C#CC/C(=N\O)C(C)(C)C: 37.9

C10H18O3 (±0.6 kcal/mol):

CC(=O)C[C@@H](CC(C)(C)C)C(=O)O: 0.0
CC(=O)O[C@@H]1CCC[C@@H](C(C)C)O1: 7.7
CC(=O)CCOC(=O)CC(C)(C)C: 8.1
CCO[C@@H]1CCCC[C@H]1C(=O)OC: 17.1
CC(C)(C)/C(O)=C/C(=O)CCCO: 18.6
C=C(C)COC(=O)OCC(C)(C)C: 20.2
COC[C@H]1CC[C@H](C(=O)OC)CC1: 21.8
COCC(=O)CCC(=O)C(C)(C)C: 31.4
C[C@@H](CC1CC1)OC(=O)CCCO: 33.3
COCCOC(=O)/C=C/C(C)(C)C: 36.0
CC(C)C[C@@H](C)OC(=O)C[C@@H]1CO1: 36.7
CC(C)(C)[C@@H]1CCC[C@H]1C(=O)OO: 60.7

C10H12N2O3S (±0.3 kcal/mol):

CO/C(Cc1ccc([N+](=O)[O-])cc1)=N/CS: 0.0
CO/C(Cc1ccc([N+](=O)[O-])cc1)=N\CS: 3.4

C4H6OS (±0.16 kcal/mol):

O=C/C=C/CS: 0.0
O=C/C=C\CS: 2.8

C11H13NO2S (±0.2 kcal/mol):

C[S@@](=O)[C@H](CO)Cc1ccc(C#N)cc1: 0.0
C[S@@](=O)[C@@H](CO)Cc1ccc(C#N)cc1: 2.4

C13H18N2O2 (±0.3 kcal/mol):

CO/C(Cc1ccc(C)cc1)=N/CNC(C)=O: 0.0
CO/C(Cc1ccc(C)cc1)=N\CNC(C)=O: 4.7

C7H9F6NO (±0.2 kcal/mol):

C[C@@H]1CC[C@@](OC(F)(F)F)(C(F)(F)F)N1: 0.0
C[C@@H]1CC[C@](OC(F)(F)F)(C(F)(F)F)N1: 0.2

C14H23N3O (±0.3 kcal/mol):

CO[C@@H](C[C@@H]1CCC[C@H](C)C1)c1ncc(N)cn1: 0.0
CO[C@@H](C[C@H]1CCC[C@@H](C)C1)c1ncc(N)cn1: 0.0
CO[C@@H](C[C@@H]1CCC[C@@H](C)C1)c1ncc(N)cn1: 1.6
CO[C@@H](C[C@H]1CCC[C@H](C)C1)c1ncc(N)cn1: 1.9